Computed geometry and vibrations (gas phase, Å, at the energy minimum):

**C1C[C@@H]2[C@@H](N1)N[C@H]1CCN[C@H]21, C8H15N3**

26
C8H15N3
H 2.3231 2.0981 -0.1704
H 0.4562 1.4303 1.1991
H -2.5383 -0.4287 -2.7026
H -3.2128 0.8732 -1.7332
C -1.0865 -0.8225 -0.0767
H -1.4070 1.2489 0.2092
H 2.3311 0.5479 -1.0139
C 2.0798 1.0425 -0.0759
C -2.4272 0.1215 -1.7708
H 3.6435 -0.2797 0.7470
C 0.6462 0.7734 0.3457
N -1.0997 0.8166 -1.7559
H -0.5326 -2.0588 1.4938
H 3.3106 1.1064 1.7755
C -2.5318 -0.8261 -0.5143
N -0.5241 -1.0731 1.2604
C 0.8318 -0.6176 0.9492
H -3.1703 -0.3838 0.2492
C 2.8530 0.3653 1.1243
C -0.7098 0.6314 -0.3635
H -0.4622 0.2919 -2.3439
H 1.5336 0.1031 2.6803
N 1.8932 -0.4658 1.9209
H -0.5329 -1.4268 -0.8171
H 1.2576 -1.2614 0.1599
H -2.9244 -1.8062 -0.7766

Harmonic vibrations (cm^-1): 116, 139, 166, 206, 261, 352, 371, 440, 445, 579, 612, 655, 682, 740, 797, 802, 824, 871, 892, 904, 932, 952, 956, 969, 991, 1020, 1033, 1065, 1073, 1128, 1154, 1187, 1198, 1207, 1220, 1240, 1245, 1256, 1274, 1285, 1294, 1308, 1330, 1347, 1352, 1376, 1386, 1398, 1414, 1426, 1438, 1477, 1494, 1501, 1502, 1518, 1519, 2897, 2910, 3011, 3035, 3062, 3064, 3073, 3075, 3110, 3113, 3129, 3131, 3487, 3496, 3517
Zero-point energy: 625 kJ/mol
Entropy at 298.15 K (vibrations below 60 cm^-1 counted as 60): 382.5 J/(mol K)
Rotational constants (GHz): 2.590, 0.807, 0.655

**C1C[C@@H]2[C@H]3CC[C@@]23C1, C8H12**

20
C8H12
H -1.9919 -0.5642 1.2519
H -1.1531 -2.7582 0.6439
C 0.0599 -1.4473 -0.6569
C -0.9338 -0.7255 1.4697
H -1.7362 1.1329 -0.4367
H 0.0153 2.6088 -1.7252
C -0.6727 1.1433 -0.2386
H 1.5107 0.8090 -2.0979
C 0.3473 0.0159 -0.4244
H -0.7030 -1.5860 -1.4254
C 1.3478 0.9818 -1.0354
H -0.8417 -0.8373 2.5483
H 2.3139 1.0499 -0.5332
H 0.4482 -2.3647 1.2544
H 0.9559 -1.9697 -0.9943
H 0.5568 0.9707 1.6301
C -0.1010 0.4390 0.9502
H 0.6533 2.9207 -0.1003
C 0.3360 2.1437 -0.7965
C -0.4116 -1.9629 0.7164

Harmonic vibrations (cm^-1): 111, 203, 255, 324, 355, 500, 590, 697, 732, 780, 808, 853, 890, 907, 932, 953, 959, 980, 990, 1030, 1070, 1090, 1109, 1124, 1176, 1204, 1222, 1236, 1238, 1254, 1271, 1288, 1303, 1338, 1342, 1376, 1416, 1483, 1491, 1497, 1508, 1514, 3038, 3038, 3045, 3046, 3057, 3079, 3096, 3101, 3106, 3123, 3124, 3169
Zero-point energy: 475 kJ/mol
Entropy at 298.15 K (vibrations below 60 cm^-1 counted as 60): 339.0 J/(mol K)
Rotational constants (GHz): 4.438, 1.858, 1.519

**C1C[C@@H]2[C@@H]3CC[C@@H]3[C@H]2N1, C8H13N**

22
C8H13N
H 2.5599 -0.2873 1.9370
C 1.5711 -0.3656 1.4920
N -1.9048 0.1757 -0.7775
C -1.3803 -0.4395 -2.0569
C 0.1806 -0.5693 -1.9399
H 1.4437 -1.3800 1.1171
H 0.1334 1.3960 -1.1776
C -0.7622 0.0595 0.1117
H 0.4688 -1.5850 -1.6679
H -1.6427 0.2107 -2.8898
C 0.4048 0.1328 2.3881
H 0.7711 0.7570 3.2016
C -0.1208 0.9730 1.2129
H -0.5543 1.9575 1.3643
H -0.2747 -0.6176 2.7933
H 0.6669 -0.3053 -2.8769
H -0.6557 -0.9727 0.4766
H -1.8355 -1.4140 -2.2369
C 1.2460 0.7318 0.4444
C 0.3811 0.3999 -0.7930
H 1.9998 1.5054 0.3305
H -2.6963 -0.3628 -0.4532

Harmonic vibrations (cm^-1): 105, 180, 219, 266, 380, 413, 533, 609, 645, 704, 781, 802, 809, 850, 883, 902, 911, 947, 953, 984, 997, 1042, 1057, 1095, 1106, 1126, 1146, 1161, 1195, 1198, 1211, 1230, 1244, 1256, 1277, 1284, 1286, 1302, 1337, 1356, 1407, 1432, 1457, 1481, 1499, 1503, 1523, 2944, 3006, 3044, 3051, 3059, 3068, 3088, 3104, 3113, 3118, 3125, 3132, 3532
Zero-point energy: 523 kJ/mol
Entropy at 298.15 K (vibrations below 60 cm^-1 counted as 60): 352.8 J/(mol K)
Rotational constants (GHz): 3.675, 1.321, 1.130

**C1C[C@@H]2[C@@H]3SCC[C@]23CN1, C8H13NS**

23
C8H13NS
H 2.4655 0.3420 1.2397
H 1.8342 2.0469 -1.8318
H 1.1237 -2.1693 -0.0443
C -1.5497 -1.3880 0.7434
H -1.6410 0.8286 0.9110
C 0.3114 -0.0568 1.2610
H -1.5228 -0.0270 2.4442
C 0.0769 0.9718 -1.1455
H -0.9258 1.2659 -0.8361
C 0.9633 2.2092 -1.1982
C 0.5575 -1.4737 -0.6638
H -0.0118 0.5255 -2.1393
C 1.5290 0.7152 0.8476
C -1.1769 -0.0188 1.4099
H -1.3735 -1.2983 -1.2896
N -0.8925 -1.7539 -0.5263
H 0.8193 -1.6489 -1.7086
H 0.4340 3.0960 -1.5410
S 1.5037 2.4717 0.5116
H -1.3000 -2.1634 1.4718
H -2.6229 -1.4505 0.5669
C 0.7273 -0.0464 -0.2024
H 0.6711 -0.9777 1.7196

Harmonic vibrations (cm^-1): 110, 150, 186, 250, 334, 373, 413, 472, 486, 544, 586, 621, 687, 709, 718, 779, 803, 838, 849, 884, 914, 938, 983, 1005, 1018, 1029, 1062, 1098, 1116, 1147, 1150, 1181, 1214, 1230, 1251, 1267, 1280, 1316, 1325, 1344, 1352, 1370, 1376, 1462, 1479, 1488, 1494, 1497, 1506, 1521, 3028, 3033, 3040, 3056, 3057, 3060, 3084, 3095, 3095, 3122, 3125, 3161, 3538
Zero-point energy: 531 kJ/mol
Entropy at 298.15 K (vibrations below 60 cm^-1 counted as 60): 376.0 J/(mol K)
Rotational constants (GHz): 2.369, 0.902, 0.811

**C1C[C@@H]2[C@H]3SCC[C@@]23CN1, C8H13NS**

23
C8H13NS
H -0.5580 1.8785 -2.4125
C 0.2628 0.3250 0.3954
C -0.5319 -0.1593 -2.2987
H 1.3966 1.2828 -1.1267
C -1.0298 -1.1961 -1.3035
C 0.3857 1.3584 -0.6934
H -1.1311 -0.1918 -3.2077
C 0.8604 -0.4928 2.6432
H 1.3260 -0.1900 3.5780
H -1.9533 0.5470 0.6696
H 0.2827 2.3558 -0.2606
H 0.5099 -0.3858 -2.5732
N -0.6473 1.1667 -1.7016
C 1.3447 0.3318 1.4517
C -0.4362 -0.9845 0.0809
H 1.5062 1.3665 1.7649
C -1.0710 0.0214 1.0066
H 1.0540 -1.5527 2.4936
S -0.9325 -0.2168 2.7719
H -0.0399 -1.8717 0.5592
H -2.1182 -1.1418 -1.2501
H -0.7722 -2.1936 -1.6605
H 2.2924 -0.0569 1.0736

Harmonic vibrations (cm^-1): 117, 172, 204, 254, 286, 315, 379, 391, 481, 508, 531, 621, 695, 707, 784, 817, 835, 874, 897, 930, 948, 983, 999, 1013, 1026, 1047, 1079, 1114, 1130, 1146, 1175, 1189, 1211, 1225, 1244, 1261, 1299, 1303, 1317, 1348, 1366, 1387, 1432, 1444, 1483, 1487, 1492, 1500, 1504, 1512, 2925, 2940, 3029, 3044, 3055, 3069, 3081, 3087, 3093, 3129, 3148, 3186, 3546
Zero-point energy: 531 kJ/mol
Entropy at 298.15 K (vibrations below 60 cm^-1 counted as 60): 377.5 J/(mol K)
Rotational constants (GHz): 2.442, 0.855, 0.769

**C1C[C@@H]2C[C@@H](CSc3nnn[nH]3)CC[C@@H]2S1, C10H16N4S2**

32
C10H16N4S2
H -1.4315 -1.9566 -0.5529
N -1.4166 2.1930 -2.0622
H 0.7060 1.0815 4.0672
C 1.5195 -0.1751 -0.3715
C -2.1539 1.2448 -2.6032
C 1.1822 0.9197 1.9385
C 1.7353 -0.2569 1.1395
H 0.2193 -2.5604 -0.6466
H 0.4615 0.5448 -2.6949
H 2.1512 -0.9262 -0.8582
C 0.0719 -0.4227 -0.7923
C 1.1101 -1.5103 1.7609
S -1.7022 -0.3881 -2.9710
C -0.3196 -1.7583 1.2857
H 0.1164 1.0457 1.7444
N -2.2243 3.2916 -1.9918
C 1.4095 0.5806 3.4075
H 1.8508 0.8011 -0.7340
S 1.1903 -1.2304 3.5617
H -0.6758 -2.7027 1.6985
N -3.3932 3.0449 -2.4582
H -0.5536 0.3767 -0.3873
H -0.9737 -0.9805 1.6854
H 1.6776 1.8531 1.6693
C -0.4060 -1.7585 -0.2363
H 2.4218 0.8352 3.7161
H 0.4660 -1.2247 -2.7655
N -3.3734 1.7526 -2.8500
H -4.1868 1.3258 -3.2554
C -0.0134 -0.3559 -2.3101
H 2.8117 -0.2984 1.3299
H 1.7225 -2.3854 1.5365

Harmonic vibrations (cm^-1): 25, 30, 46, 83, 101, 128, 190, 207, 240, 245, 260, 309, 320, 362, 395, 441, 474, 500, 533, 536, 544, 627, 702, 712, 724, 744, 767, 801, 816, 837, 864, 914, 937, 958, 992, 994, 1013, 1032, 1049, 1058, 1060, 1084, 1086, 1098, 1102, 1126, 1144, 1168, 1194, 1232, 1239, 1246, 1252, 1279, 1287, 1308, 1314, 1330, 1336, 1342, 1346, 1366, 1384, 1386, 1404, 1405, 1410, 1451, 1484, 1486, 1497, 1502, 1510, 1517, 3000, 3005, 3027, 3041, 3046, 3054, 3056, 3056, 3065, 3067, 3076, 3090, 3101, 3121, 3128, 3671
Zero-point energy: 697 kJ/mol
Entropy at 298.15 K (vibrations below 60 cm^-1 counted as 60): 511.8 J/(mol K)
Rotational constants (GHz): 0.872, 0.210, 0.190